Electron affinities of radicals, calculated (isolated molecules, 298.15 K, from a machine-learned potential, ±0.6 kcal/mol)

radical: anion; electron affinity (kcal/mol)
- [CH2]S(=O)(=O)CC(C)OC(=O)CCOC: [CH2-]S(=O)(=O)CC(C)OC(=O)CCOC; 54.0
- COC[CH]C(=O)OC(C)CS(C)(=O)=O: COC[CH-]C(=O)OC(C)CS(C)(=O)=O; 57.4